**Calculated enthalpies of isomers of C15H26F2O (isolated molecules, 298.15 K, machine-learned potential, ±1.2 kJ/mol)**

isomer: ΔH relative to the lowest isomer listed (kJ/mol)
CC(C)(C)[C@H]1C[C@H](C(F)F)C[C@@H]2OCCCC[C@H]12: 0.0
CC(C)(C)[C@H]1C[C@H](C(F)F)C[C@H]2OCCCC[C@@H]21: 8.8
CC(C)(C)[C@H]1C[C@H](C(F)F)C[C@H]2OCCCC[C@H]21: 11.4
CC(C)(C)[C@H]1C[C@H](C(F)F)C[C@@H]2OCCCC[C@@H]12: 12.9